Isomers (computed, isolated molecules, 298.15 K):

C14H29N2OPS (±0.013 eV):

| isomer | relative enthalpy (eV) |
| --- | --- |
| CC(C)[C@H]1CC[C@H](/C=N/O)SCN([P@](C)C(C)C)C1 | 0.074 |
| CC(C)[C@H]1CC[C@H](/C=N\O)SCN([P@](C)C(C)C)C1 | 0.049 |
| CC(C)[C@H]1CC[C@@H](/C=N/O)SCN([P@@](C)C(C)C)C1 | 0.012 |
| CC(C)[C@H]1CC[C@@H](/C=N/O)SCN([P@](C)C(C)C)C1 | 0.000 |

C8H14OSi (±0.02 eV):

| isomer | relative enthalpy (eV) |
| --- | --- |
| C=CO[C@H](/C=C/[SiH3])C1CC1 | 1.277 |
| C=CC/C=C/[C@H]([SiH3])OC=C | 1.212 |
| C#C/C=C/[C@H](O)[Si](C)(C)C | 0.000 |

C8H11FN2 (±0.02 eV):

| isomer | relative enthalpy (eV) |
| --- | --- |
| FCc1cc(C2CCC2)n[nH]1 | 1.930 |
| FCc1cc(C2CCC2)[nH]n1 | 1.895 |
| NCCNc1cccc(F)c1 | 0.741 |
| NCc1cccc(F)c1CN | 0.738 |
| NC[C@H](F)Cc1ccncc1 | 0.687 |
| NCc1cccc(NCF)c1 | 0.658 |
| CC(C)(C)c1ncc(F)cn1 | 0.653 |
| CC(C)(C)c1cnc(F)cn1 | 0.565 |
| CC(C)c1nccc(CF)n1 | 0.521 |
| NC(N)Cc1ccc(F)cc1 | 0.500 |
| CC(C)(C)c1nccc(F)n1 | 0.240 |
| CC(C)c1cc(N)cc(F)n1 | 0.000 |

C9H18FNO (±0.01 eV):

| isomer | relative enthalpy (eV) |
| --- | --- |
| ONCC[C@H]1CCC[C@H](F)CC1 | 0.012 |
| ONCC[C@H]1CCC[C@@H](F)CC1 | 0.000 |

C18H17N5Si (±0.015 eV):

| isomer | relative enthalpy (eV) |
| --- | --- |
| C[Si](C)(C)c1ccc(/N=N\C#Cc2cccc3ccncc23)nn1 | 0.193 |
| C[Si](C)(C)c1ccc(/N=N/C#Cc2cccc3ccncc23)nn1 | 0.000 |

C11H15NOS (±0.03 eV):

| isomer | relative enthalpy (eV) |
| --- | --- |
| O=CN(Cc1cccs1)CC1CCC1 | 1.511 |
| C=CCCN(C)C(=O)Cc1cccs1 | 1.289 |
| c1ccc(S[C@H]2CCCOCC2)nc1 | 1.201 |
| CSCN(C)C(=O)Cc1ccccc1 | 0.462 |
| CSCC(=O)NCCc1ccccc1 | 0.096 |
| CC(=O)NCSCc1ccc(C)cc1 | 0.000 |

C14H13N5S (±0.04 eV):

| isomer | relative enthalpy (eV) |
| --- | --- |
| CN(Cc1cc2ncccc2cn1)c1cnnc(S)c1 | 1.114 |
| c1cncc(CSc2cc3cn[nH]c3c3c2NCN3)c1 | 0.584 |
| c1cc(SCCCc2ccc3nccnc3n2)ncn1 | 0.000 |

C9H10ClN (±0.009 eV):

| isomer | relative enthalpy (eV) |
| --- | --- |
| NC/C=C\c1cccc(Cl)c1 | 0.092 |
| NC/C=C/c1cccc(Cl)c1 | 0.000 |